Isomers of C14H19N3O3, computed (isolated molecules, 298.15 K, ±1.3 kJ/mol)

isomer: relative enthalpy (kJ/mol)
CC[C@@H]1CCO[C@@]1(OC)C(=O)Nc1cc2c(nn1)CC2: 0.0
CC[C@@H]1CCO[C@]1(OC)C(=O)Nc1cc2c(nn1)CC2: 2.3